Distorted molecules: calculated positions (Å) and forces (eV/Å, ±0.009); atoms in the order of the SMILES, hydrogens last

C=C(/C=C\C)C(C)C

Energy above the relaxed shape: 1.599 eV

22
positions, forces
C -1.603 0.532 -0.557 3.123 -0.983 2.356
C -0.388 0.494 0.158 -2.366 1.590 -2.618
C -0.285 0.030 1.523 -2.517 -3.876 -3.373
C -0.682 -1.186 1.924 -0.518 1.094 0.382
C -1.415 -2.212 1.169 -0.117 -2.689 2.273
C 0.873 1.115 -0.416 -0.415 -1.943 -2.038
C 1.997 -0.039 -0.500 -1.609 1.530 -4.069
C 0.680 1.937 -1.763 3.508 -6.285 -0.737
H -1.629 0.892 -1.553 -0.187 0.255 -0.635
H -2.434 0.013 -0.117 -0.460 0.210 -0.042
H 0.202 0.566 2.170 2.704 3.161 3.433
H -0.542 -1.357 2.966 0.150 -0.450 0.684
H -0.923 -3.224 1.466 -0.902 1.434 -0.708
H -1.336 -2.083 0.135 -0.087 0.145 -1.534
H -2.496 -2.324 1.497 1.208 0.332 -0.464
H 1.211 1.813 0.248 1.025 1.737 2.177
H 2.879 0.435 -0.994 -0.293 -0.492 0.818
H 1.642 -0.822 -1.285 0.460 1.071 1.565
H 2.175 -0.465 0.437 0.441 -0.643 1.237
H 1.741 2.220 -2.060 -1.666 0.479 0.259
H -0.073 2.618 -1.684 -1.609 2.102 -0.061
H 0.429 1.050 -2.523 0.126 2.219 1.094

COc1ccc(/C(CCCl)=N/O)cc1

Energy above the relaxed shape: 0.265 eV

26
positions, forces
C 2.022 1.831 -3.671 0.438 1.332 1.045
O 2.480 1.856 -2.300 -0.563 -0.025 -0.657
C 1.671 1.224 -1.403 1.008 0.264 0.380
C 2.118 1.268 -0.068 -1.164 -0.697 -0.698
C 1.420 0.605 0.921 0.849 0.610 -0.598
C 0.294 -0.116 0.649 -2.279 -0.610 -1.824
C -0.508 -0.773 1.705 0.717 -0.090 0.104
C -1.529 -1.834 1.353 0.130 0.620 0.479
C -2.900 -1.206 1.300 -0.782 -0.644 1.837
Cl -4.120 -2.440 0.872 -0.143 -0.209 -0.137
N -0.236 -0.415 2.917 0.017 0.147 -1.081
O -1.027 -1.088 3.815 -0.474 -0.426 0.671
C -0.177 -0.136 -0.703 0.641 -0.055 0.788
C 0.533 0.521 -1.731 -0.908 -0.687 1.151
H 2.011 0.837 -4.032 -0.108 -1.057 -0.438
H 1.039 2.303 -3.757 0.081 -0.140 0.011
H 2.750 2.423 -4.222 -0.079 -0.104 0.050
H 3.013 1.765 0.155 1.027 0.695 0.199
H 1.762 0.631 1.912 0.500 0.104 1.162
H -1.530 -2.605 2.118 0.026 -0.007 0.048
H -1.301 -2.293 0.411 0.208 -0.170 -0.440
H -3.023 -0.439 0.582 0.147 0.811 -0.589
H -3.208 -0.861 2.319 0.412 -0.054 -0.992
H -0.740 -0.733 4.657 0.016 0.010 0.138
H -1.080 -0.703 -0.944 0.356 0.297 -0.036
H 0.154 0.434 -2.721 -0.072 0.087 -0.573

Nc1ccc(ON=O)o1

Energy above the relaxed shape: 0.491 eV

13
positions, forces
N 1.319 1.790 1.217 0.036 0.013 0.039
C 0.416 1.016 0.506 -0.013 0.029 -0.013
C -0.610 1.301 -0.335 0.007 0.031 -0.003
C -1.235 0.041 -0.630 0.030 -0.037 0.009
C -0.536 -0.893 0.053 -0.134 -0.195 0.092
O -0.640 -2.222 0.163 -0.424 0.834 0.659
N 0.128 -2.896 -1.000 1.341 11.229 -1.469
O 0.041 -3.945 -0.918 -0.842 -11.968 0.701
O 0.491 -0.314 0.757 -0.008 0.042 -0.003
H 1.387 2.726 0.853 0.005 -0.001 -0.010
H 2.230 1.362 1.280 -0.007 0.011 -0.008
H -0.895 2.273 -0.694 0.016 0.011 0.005
H -2.087 -0.147 -1.258 -0.010 0.000 0.004

C(=N\C[C@H]1CO1)/C1CC1

Energy above the relaxed shape: 3.310 eV

20
positions, forces
C -0.433 -0.442 -0.385 -4.982 -8.585 2.752
N 0.362 0.111 -1.015 8.252 5.197 -5.127
C 0.497 1.539 -0.845 -0.536 0.422 -1.565
C 1.744 1.853 -0.044 -2.604 2.729 1.169
C 1.704 3.209 0.701 -5.515 -2.637 0.810
O 1.498 1.848 1.327 0.528 -0.283 0.222
C -0.522 -1.951 -0.457 -2.350 0.006 2.217
C -1.087 -2.780 0.785 0.948 2.256 0.393
C -1.836 -2.657 -0.487 -3.232 7.764 4.287
H -1.224 -0.043 0.093 -2.661 1.919 2.323
H 0.551 2.024 -1.874 -0.062 -0.519 1.268
H -0.429 1.861 -0.314 0.792 0.582 -0.128
H 2.669 1.457 -0.320 1.296 -0.498 -0.705
H 0.630 3.704 1.018 2.894 -0.691 -1.852
H 2.495 3.585 1.206 2.621 1.505 0.644
H 0.142 -2.489 -0.991 2.591 -0.938 -1.679
H -0.595 -3.642 1.182 0.261 -0.788 -0.834
H -1.205 -2.133 1.656 -0.831 0.183 -0.483
H -2.926 -2.021 -0.509 3.242 -1.429 0.316
H -2.015 -3.465 -0.937 -0.649 -6.192 -4.026